# Bond dissociation enthalpy by substituent (computed, gas phase, 298.15 K, ±0.6 kcal/mol)

substituent: molecule; product; bond dissociation enthalpy (kcal/mol)
methoxycarbonyl: COC(=O)CN(C=O)COC(F)(F)F; [CH2]C(=O)OC + O=C[N]COC(F)(F)F; 92.5
nitro: O=CN(COC(F)(F)F)C[N+](=O)[O-]; O=C[N]COC(F)(F)F + [CH2][N+](=O)[O-]; 95.4
bromo: O=CN(CBr)COC(F)(F)F; O=C[N]COC(F)(F)F + [CH2]Br; 95.6
H: CN(C=O)COC(F)(F)F; [CH3] + O=C[N]COC(F)(F)F; 95.9
cyclobutyl: O=CN(COC(F)(F)F)CC1CCC1; O=C[N]COC(F)(F)F + [CH2]C1CCC1; 96.4
methyl: CCN(C=O)COC(F)(F)F; [CH2]C + O=C[N]COC(F)(F)F; 96.5
hydroxy: O=CN(CO)COC(F)(F)F; O=C[N]COC(F)(F)F + [CH2]O; 97.5

methylsulfonyl: CS(=O)(=O)c1cccc(S(=O)(=O)NCCN)c1; CS(=O)(=O)c1cccc(S(=O)(=O)N[CH]CN)c1 + [H]; 92.8
methylthio: CSc1cccc(S(=O)(=O)NCCN)c1; CSc1cccc(S(=O)(=O)N[CH]CN)c1 + [H]; 93.1
tert-butyl: CC(C)(C)c1cccc(S(=O)(=O)NCCN)c1; CC(C)(C)c1cccc(S(=O)(=O)N[CH]CN)c1 + [H]; 93.9
amino: NCCNS(=O)(=O)c1cccc(N)c1; NC[CH]NS(=O)(=O)c1cccc(N)c1 + [H]; 94.1
dimethylamino: CN(C)c1cccc(S(=O)(=O)NCCN)c1; CN(C)c1cccc(S(=O)(=O)N[CH]CN)c1 + [H]; 94.1
vinyl: C=Cc1cccc(S(=O)(=O)NCCN)c1; C=Cc1cccc(S(=O)(=O)N[CH]CN)c1 + [H]; 94.1
methyl: Cc1cccc(S(=O)(=O)NCCN)c1; Cc1cccc(S(=O)(=O)N[CH]CN)c1 + [H]; 94.2
cyclopropyl: NCCNS(=O)(=O)c1cccc(C2CC2)c1; NC[CH]NS(=O)(=O)c1cccc(C2CC2)c1 + [H]; 94.2
formyl: NCCNS(=O)(=O)c1cccc(C=O)c1; NC[CH]NS(=O)(=O)c1cccc(C=O)c1 + [H]; 94.2
carboxy: NCCNS(=O)(=O)c1cccc(C(=O)O)c1; NC[CH]NS(=O)(=O)c1cccc(C(=O)O)c1 + [H]; 94.2
acetyl: CC(=O)c1cccc(S(=O)(=O)NCCN)c1; CC(=O)c1cccc(S(=O)(=O)N[CH]CN)c1 + [H]; 94.2
hydroxy: NCCNS(=O)(=O)c1cccc(O)c1; NC[CH]NS(=O)(=O)c1cccc(O)c1 + [H]; 94.2
ethynyl: C#Cc1cccc(S(=O)(=O)NCCN)c1; C#Cc1cccc(S(=O)(=O)N[CH]CN)c1 + [H]; 94.2
isopropyl: CC(C)c1cccc(S(=O)(=O)NCCN)c1; CC(C)c1cccc(S(=O)(=O)N[CH]CN)c1 + [H]; 94.2
carbamoyl: NCCNS(=O)(=O)c1cccc(C(N)=O)c1; NC[CH]NS(=O)(=O)c1cccc(C(N)=O)c1 + [H]; 94.3
mercapto: NCCNS(=O)(=O)c1cccc(S)c1; NC[CH]NS(=O)(=O)c1cccc(S)c1 + [H]; 94.3
ethyl: CCc1cccc(S(=O)(=O)NCCN)c1; CCc1cccc(S(=O)(=O)N[CH]CN)c1 + [H]; 94.4
bromo: NCCNS(=O)(=O)c1cccc(Br)c1; NC[CH]NS(=O)(=O)c1cccc(Br)c1 + [H]; 94.4
H: NCCNS(=O)(=O)c1ccccc1; NC[CH]NS(=O)(=O)c1ccccc1 + [H]; 94.7
acetoxy: CC(=O)Oc1cccc(S(=O)(=O)NCCN)c1; CC(=O)Oc1cccc(S(=O)(=O)N[CH]CN)c1 + [H]; 95.6

amino: NCNC(=O)C(N)Br; NCN[C]=O + N[CH]Br; 83.5
fluoro: NC(Br)C(=O)NCF; N[CH]Br + O=[C]NCF; 83.8
dimethylamino: CN(C)CNC(=O)C(N)Br; CN(C)CN[C]=O + N[CH]Br; 84.5
cyclopropyl: NC(Br)C(=O)NCC1CC1; N[CH]Br + O=[C]NCC1CC1; 84.6
tert-butyl: CC(C)(C)CNC(=O)C(N)Br; CC(C)(C)CN[C]=O + N[CH]Br; 84.9
ethynyl: C#CCNC(=O)C(N)Br; C#CCN[C]=O + N[CH]Br; 85.0
chloro: NC(Br)C(=O)NCCl; N[CH]Br + O=[C]NCCl; 85.0
acetamido: CC(=O)NCNC(=O)C(N)Br; CC(=O)NCN[C]=O + N[CH]Br; 85.0
vinyl: C=CCNC(=O)C(N)Br; C=CCN[C]=O + N[CH]Br; 85.0
bromo: NC(Br)C(=O)NCBr; N[CH]Br + O=[C]NCBr; 85.2
hydroxy: NC(Br)C(=O)NCO; N[CH]Br + O=[C]NCO; 85.2
methyl: CCNC(=O)C(N)Br; CCN[C]=O + N[CH]Br; 85.2
carbamoyl: NC(=O)CNC(=O)C(N)Br; NC(=O)CN[C]=O + N[CH]Br; 85.4
carboxy: NC(Br)C(=O)NCC(=O)O; N[CH]Br + O=[C]NCC(=O)O; 85.4
trifluoromethyl: NC(Br)C(=O)NCC(F)(F)F; N[CH]Br + O=[C]NCC(F)(F)F; 85.4
4-methylphenyl: Cc1ccc(CNC(=O)C(N)Br)cc1; Cc1ccc(CN[C]=O)cc1 + N[CH]Br; 85.5
4-(trifluoromethyl)phenyl: NC(Br)C(=O)NCc1ccc(C(F)(F)F)cc1; N[CH]Br + O=[C]NCc1ccc(C(F)(F)F)cc1; 85.8
nitro: NC(Br)C(=O)NC[N+](=O)[O-]; N[CH]Br + O=[C]NC[N+](=O)[O-]; 85.9
benzyl: NC(Br)C(=O)NCCc1ccccc1; N[CH]Br + O=[C]NCCc1ccccc1; 86.0
methylsulfonyl: CS(=O)(=O)CNC(=O)C(N)Br; CS(=O)(=O)CN[C]=O + N[CH]Br; 86.9